Isomers, calculated (isolated molecules, 298.15 K):

C10H10BrNO4 (±0.7 kcal/mol)

isomer: relative enthalpy (kcal/mol)
O=C(O)C[C@H](Br)Cc1ccc([N+](=O)[O-])cc1: 41.7
O=CC(=O)c1[nH]ccc1C[C@H](O)C(=O)CBr: 14.3
COC(=O)c1c(NC=O)cccc1OCBr: 0.0

C6H5Cl (±0.17 kcal/mol)

C#CC(=C)/C=C\Cl: 3.8
C#CC(=C)/C=C/Cl: 0.0